Acidities (computed, gas phase, 298.15 K, ±0.5 kcal/mol)

CC(=O)Nc1cocc1OC(C)=O:

| ion formed | atom | deprotonation enthalpy (kcal/mol) |
| --- | --- | --- |
| CC(=O)[N-]c1cocc1OC(C)=O | N | 342.9 |
| [CH2-]C(=O)Oc1cocc1NC(C)=O | C | 350.2 |
| [CH2-]C(=O)Nc1cocc1OC(C)=O | C | 367.7 |

CC(=O)OC(C)(C)C[N+](=O)[O-]:

| ion formed | atom | deprotonation enthalpy (kcal/mol) |
| --- | --- | --- |
| CC(=O)OC(C)(C)[CH-][N+](=O)[O-] | C | 351.8 |
| [CH2-]C(=O)OC(C)(C)C[N+](=O)[O-] | C | 361.0 |